**Conformers, calculated (isolated molecules, atoms numbered as in the SMILES, hydrogens last, ±0.4 kJ/mol)**

**O=C(Oc1cccc2conc12)[C@@]12NCCCCC[C@H]1N2**

conformer  shape                                                                                   energy above the lowest (kJ/mol)
1          O1-C2-O3-C4 -11°; C2-O3-C4-C5 109°; O1-C2-C13-N14 -10°                                  0.0
2          O1-C2-O3-C4 -2°; C2-O3-C4-C5 113°; O1-C2-C13-N14 3°                                     1.3
3          O1-C2-O3-C4 -7°; C2-O3-C4-C5 110°; O1-C2-C13-N14 169°; hydrogen bond N21-H···O1 2.24 Å  1.8
4          O1-C2-O3-C4 4°; C2-O3-C4-C5 -99°; O1-C2-C13-N14 173°; hydrogen bond N21-H···O1 2.28 Å   3.5

**O=C(Oc1cccc2cscc12)[C@@H]1O[C@@H]2CCCC[C@@H]21**

conformer  shape                                                  energy above the lowest (kJ/mol)
1          O1-C2-O3-C4 0°; C2-O3-C4-C5 -7°; O1-C2-C13-O14 -177°   0.0
2          O1-C2-O3-C4 -3°; C2-O3-C4-C5 57°; O1-C2-C13-O14 176°   0.1
3          O1-C2-O3-C4 -5°; C2-O3-C4-C5 -3°; O1-C2-C13-O14 -179°  1.5
4          O1-C2-O3-C4 2°; C2-O3-C4-C5 45°; O1-C2-C13-O14 -3°     1.7
5          O1-C2-O3-C4 6°; C2-O3-C4-C5 104°; O1-C2-C13-O14 179°   2.8

**O=C(Oc1cccc2cscc12)[C@@H]1O[C@@H]2CCCC[C@H]21**

conformer  shape                                                                                                energy above the lowest (kJ/mol)
1          O1-C2-O3-C4 4°; C2-O3-C4-C5 -52°; O1-C2-C13-O14 -155°; O14 on C15 equatorial; C13 on C20 equatorial  0.0
2          O1-C2-O3-C4 8°; C2-O3-C4-C5 -99°; O1-C2-C13-O14 -135°; O14 on C15 equatorial; C13 on C20 equatorial  0.7
3          O1-C2-O3-C4 -7°; C2-O3-C4-C5 57°; O1-C2-C13-O14 154°; O14 on C15 equatorial; C13 on C20 equatorial   1.2
4          O1-C2-O3-C4 4°; C2-O3-C4-C5 -63°; O1-C2-C13-O14 9°; O14 on C15 equatorial; C13 on C20 equatorial     1.4
5          O1-C2-O3-C4 1°; C2-O3-C4-C5 43°; O1-C2-C13-O14 6°; O14 on C15 equatorial; C13 on C20 equatorial      2.8

**O=C(Oc1cccc2cscc12)[C@@H]1O[C@H]2CCCC[C@@H]21**

conformer  shape                                                                                                energy above the lowest (kJ/mol)
1          O1-C2-O3-C4 1°; C2-O3-C4-C5 -71°; O1-C2-C13-O14 13°; O14 on C15 equatorial; C13 on C20 equatorial    0.0
2          O1-C2-O3-C4 3°; C2-O3-C4-C5 25°; O1-C2-C13-O14 8°; O14 on C15 equatorial; C13 on C20 equatorial      2.9
3          O1-C2-O3-C4 -5°; C2-O3-C4-C5 26°; O1-C2-C13-O14 -180°; O14 on C15 equatorial; C13 on C20 equatorial  3.1
4          O1-C2-O3-C4 -1°; C2-O3-C4-C5 60°; O1-C2-C13-O14 -168°; O14 on C15 equatorial; C13 on C20 equatorial  3.5
5          O1-C2-O3-C4 3°; C2-O3-C4-C5 112°; O1-C2-C13-O14 -150°; O14 on C15 equatorial; C13 on C20 equatorial  4.1

**O=C(Oc1cccc2ncncc12)c1nnno1**

conformer  shape                                                    energy above the lowest (kJ/mol)
1          O1-C2-O3-C4 4°; C2-O3-C4-C5 -32°; O1-C2-C14-N15 -170°    0.0
2          O1-C2-O3-C4 0°; C2-O3-C4-C5 72°; O1-C2-C14-N15 -1°       3.4
3          O1-C2-O3-C4 -1°; C2-O3-C4-C5 2°; O1-C2-C14-N15 6°        4.1
4          O1-C2-O3-C4 -159°; C2-O3-C4-C5 61°; O1-C2-C14-N15 -125°  16.3

**O=C(Oc1cccc2nnncc12)[C@@H]1CCC[C@@H](C(F)(F)F)C1**

conformer  shape                                                                                                                 energy above the lowest (kJ/mol)
1          O1-C2-O3-C4 -1°; C2-O3-C4-C5 104°; O1-C2-C14-C15 101°; C17-C18-C19-F20 -176°; C2 on C14 equatorial; C19 on C18 axial  0.0
2          O1-C2-O3-C4 0°; C2-O3-C4-C5 102°; O1-C2-C14-C15 9°; C17-C18-C19-F20 -176°; C2 on C14 equatorial; C19 on C18 axial     3.5
3          O1-C2-O3-C4 2°; C2-O3-C4-C5 -102°; O1-C2-C14-C15 -99°; C17-C18-C19-F20 62°; C2 on C14 equatorial; C19 on C18 axial    5.3
4          O1-C2-O3-C4 -1°; C2-O3-C4-C5 98°; O1-C2-C14-C15 98°; C17-C18-C19-F20 -173°                                            16.1
5          O1-C2-O3-C4 -3°; C2-O3-C4-C5 -102°; O1-C2-C14-C15 112°; C17-C18-C19-F20 -172°                                         17.6